# Calculated reaction enthalpies from bond strengths (gas phase, 298.15 K, bond dissociation enthalpies in kcal/mol, ±0.5 kcal/mol)

CCCC(O)CC + bromine (BrBr) -> hydrogen bromide (Br) + CCCC(O)CCBr; broken H-C in CCCC(O)CC 100.6, Br-Br in bromine (BrBr) 46.0; formed H-Br in hydrogen bromide (Br) 87.2, C-Br in CCCC(O)CCBr 70.5; ΔH 146.6 - 157.7 = -11.1 kcal/mol

C=CCC=CCC(C)=O + ammonia (N) -> C=CCC=CCC(N)=O + methane (C); broken C-C in C=CCC=CCC(C)=O 84.2, N-H in ammonia (N) 107.2; formed C-N in C=CCC=CCC(N)=O 99.2, C-H in methane (C) 104.7; ΔH 191.4 - 203.9 = -12.5 kcal/mol

C=Cc1ccc(C)cc1 + chlorine (ClCl) -> Cc1ccc(Cl)cc1 + vinyl chloride (C=CCl); broken C-C in C=Cc1ccc(C)cc1 116.1, Cl-Cl in chlorine (ClCl) 57.8; formed C-Cl in Cc1ccc(Cl)cc1 97.2, C-Cl in vinyl chloride (C=CCl) 94.6; ΔH 173.9 - 191.8 = -17.9 kcal/mol